**Reaction energies, calculated (isolated molecules, 298.15 K, from a machine-learned potential, ±0.7 kcal/mol)**

reaction	type	heat of reaction (kcal/mol)
C=Cc1ncc2ccncc2n1 + O[N+](=O)[O-] → C=Cc1ncc2c([N+](=O)[O-])cncc2n1 + O	nitration of the aromatic ring with nitric acid	-24.5
C=Cc1ncn(CCc2nc(Cl)[nH]c2S)n1 + BrBr → Sc1[nH]c(Cl)nc1CCn1cnc(C(Br)CBr)n1	addition of bromine to the C=C bond	-26.2
C=Cc1ncn([Si](C)(C)C)n1 + ClCl → C=Cc1ncn([Si](C)(C)CCl)n1 + Cl	chlorination of a saturated carbon	-24.7
C=Cc1ncnc(N(CO)CF)n1 → C=Cc1ncnc(N(C=O)CF)n1 + [H][H]	loss of hydrogen from the alcohol	11.5
C=Cc1ncnn1C#N + C=CC=C → N#Cn1ncnc1C1CC=CCC1	Diels-Alder reaction with 1,3-butadiene	-39.5
C=Cc1ncnn1C=C + BrBr → C=Cc1ncnn1C(Br)CBr	addition of bromine to the C=C bond	-25.3
C=Cc1ncnnc1CN + ClCl → C=Cc1nc(Cl)nnc1CN + Cl	chlorination of the aromatic ring	-28.9
C=Cc1ncon1 + BrBr → BrCC(Br)c1ncon1	addition of bromine to the C=C bond	-24.1
C=Cc1nn[nH]n1 + Br → CC(Br)c1nn[nH]n1	addition of hydrogen bromide to the C=C bond	-14.8
C=Cc1nnc(C#N)o1 + Cl → CC(Cl)c1nnc(C#N)o1	addition of hydrogen chloride to the C=C bond	-11.3
C=Cc1nnc(C(=O)OCOc2ncon2)c(S)n1 + Br → CC(Br)c1nnc(C(=O)OCOc2ncon2)c(S)n1	addition of hydrogen bromide to the C=C bond	-14.2
C=Cc1nnc(Cl)[nH]1 + Br → Clc1nnc(CCBr)[nH]1	addition of hydrogen bromide to the C=C bond	-16.3